Tautomers, calculated (gas phase, 298.15 K, machine-learned potential, ±2 kJ/mol):

| tautomer A | tautomer B | ΔH (A to B) (kJ/mol) | ΔG (A to B) (kJ/mol) |
| --- | --- | --- | --- |
| O=CCNC(=O)CCO | OC=CNC(O)=CCO | 125 | 121 |
| O=CCNC(=O)CCO | O=C(CCO)NC=CO | 20 | 21 |
| O=CCNC(=O)CCO | OC=CN=C(O)CCO | 80 | 78 |
| O=CCNC(=O)CCO | O=CCN=C(O)CCO | 62 | 62 |
| O=C(CCl)Cc1ccccc1 | OC(=Cc1ccccc1)CCl | 26 | 28 |
| O=C(CCl)Cc1ccccc1 | OC(=CCl)Cc1ccccc1 | 26 | 27 |
| CC(N)C(=O)OCCN | CC(=N)C(O)OCCN | 71 | 71 |
| CC(N)C(=O)OCCN | C=C(N)C(O)OCCN | 94 | 96 |
| CC(N)C(=O)OCCN | CC(N)=C(O)OCCN | 92 | 97 |
| COC(=O)CCc1cccc(CO)c1 | COC(O)=CCc1cccc(CO)c1 | 107 | 106 |
| O=C(O)CNC(=O)c1cccc(Cl)c1 | OC(O)=CN=C(O)c1cccc(Cl)c1 | 129 | 130 |
| O=C(O)CNC(=O)c1cccc(Cl)c1 | O=C(O)CN=C(O)c1cccc(Cl)c1 | 53 | 57 |
| O=C(O)CNC(=O)c1cccc(Cl)c1 | O=C(NC=C(O)O)c1cccc(Cl)c1 | 84 | 88 |
| C=CC(C=O)c1ccncc1 | CC=C(C=O)c1ccncc1 | -35 | -34 |
| C=CC(C=O)c1ccncc1 | C=CC(C=O)=C1C=CNC=C1 | 30 | 33 |
| C=CC(C=O)c1ccncc1 | C=CC(=CO)c1ccncc1 | 0 | 3 |
| O=C(Nc1ccccn1)NC1CCNC2CCC21 | OC(=Nc1ccccn1)NC1CCNC2CCC21 | 33 | 35 |
| O=C(Nc1ccccn1)NC1CCNC2CCC21 | O=C(N=c1cccc[nH]1)NC1CCNC2CCC21 | 26 | 28 |
| O=C(Nc1ccccn1)NC1CCNC2CCC21 | OC(=NC1CCNC2CCC12)Nc1ccccn1 | 67 | 68 |
| O=C(Nc1ccccn1)NC1CCNC2CCC21 | OC(=NC1CCNC2CCC12)N=c1cccc[nH]1 | 97 | 98 |
| CC(C)COC(=O)C(O)C=O | CC(C)COC(O)C(=O)C=O | 77 | 77 |
| CC(C)COC(=O)C(O)C=O | CC(C)COC(O)=C(O)C=O | 42 | 45 |
| CC(C)COC(=O)C(O)C=O | CC(C)COC(=O)C(=O)CO | 4 | 4 |
| CC(C)COC(=O)C(O)C=O | CC(C)COC(=O)C(O)=CO | -10 | -7 |
| NC(=O)NC(=S)NCCl | NC(O)=NC(S)=NCCl | 69 | 69 |
| NC(=O)NC(=S)NCCl | NC(=O)NC(S)=NCCl | 45 | 45 |
| NC(=O)NC(=S)NCCl | NC(=O)N=C(S)NCCl | 37 | 36 |
| NC(=O)NC(=S)NCCl | N=C(O)NC(=S)NCCl | 71 | 71 |
| COC(=O)CC(=O)CC1CC1 | COC(=O)C=C(O)CC1CC1 | -12 | -8 |
| COC(=O)CC(=O)CC1CC1 | COC(=O)CC(O)=CC1CC1 | 29 | 30 |
| COC(=O)CC(=O)CC1CC1 | COC(O)=CC(O)=CC1CC1 | 113 | 115 |
| COCOC(=O)C(O)C(C)C | COCOC(O)C(O)=C(C)C | 93 | 92 |
| COCOC(=O)C(O)C(C)C | COCOC(O)=C(O)C(C)C | 108 | 107 |
| COCOC(=O)C(O)C(C)C | COCOC(O)C(=O)C(C)C | 57 | 57 |